Calculated positions (Å) and forces (kcal/mol/Å, ±0.2), distorted molecules. Atoms in the order of the SMILES, hydrogens last

**O=C(/C=C(\O)Br)COC(F)(F)F**

Energy above the relaxed shape: 116.4 kcal/mol

16
positions, forces
O 0.243 -1.436 1.817 0.0 68.6 -87.4
C 0.099 -0.746 0.729 -45.8 -27.2 25.2
C -0.612 -1.348 -0.515 150.5 337.1 -0.3
C -0.898 -2.478 -0.357 -155.9 -349.4 38.1
O -1.107 -3.267 0.748 67.1 67.3 -1.4
Br -1.746 -3.487 -1.582 -24.6 -25.7 -74.9
C 0.354 0.739 0.639 128.1 -17.4 92.7
O 0.431 1.254 -0.631 -45.9 56.6 -0.3
C 0.455 2.639 -0.639 159.9 -21.2 24.9
F 1.979 2.926 -0.175 -72.4 -13.4 -11.2
F -0.175 3.475 0.119 -26.3 -29.2 3.3
F 0.524 3.009 -1.837 -24.7 16.0 -44.8
H -0.595 -0.774 -1.468 -2.4 -16.6 24.2
H -0.487 -2.634 1.231 -9.7 -32.3 56.5
H 1.579 0.858 1.247 -71.2 -11.1 -45.6
H -0.105 1.369 1.377 -26.8 -2.1 1.2

**CC(=O)C[C@@H]1CCC(=O)N1**

Energy above the relaxed shape: 93.9 kcal/mol

21
positions, forces
C -0.402 3.288 -0.869 -129.8 -51.2 25.5
C -0.079 2.136 0.057 29.6 -32.6 -40.9
O 0.295 2.168 1.203 -10.1 23.4 11.2
C -0.031 0.777 -0.643 -72.5 17.8 -36.4
C 0.554 -0.339 0.080 -14.0 -40.0 49.7
C 0.368 -1.632 -0.597 184.0 -85.1 -35.1
C 0.311 -2.787 0.539 43.1 45.4 -48.9
C -0.256 -1.965 1.596 32.5 -61.5 -57.9
O -0.678 -2.311 2.608 -61.9 -65.2 151.6
N -0.197 -0.770 1.228 -30.0 267.5 85.4
H -1.550 3.274 -1.287 60.1 -23.7 13.2
H -0.570 4.154 -0.395 10.2 75.4 53.3
H 0.194 3.428 -1.658 56.2 0.8 -65.9
H 0.379 0.772 -1.650 10.8 15.7 -2.5
H -1.146 0.533 -0.930 39.3 5.8 19.0
H 1.538 -0.184 0.503 15.7 8.5 -19.8
H 1.364 -1.804 -1.466 -64.4 6.2 57.6
H -0.428 -1.789 -1.160 -89.2 4.3 -56.2
H 1.286 -3.125 0.873 5.0 -1.8 -3.4
H -0.293 -3.600 0.308 -21.9 -31.2 -14.3
H -0.327 0.064 2.140 7.5 -78.5 -85.1

**C/C(=C\O)CN**

Energy above the relaxed shape: 16.3 kcal/mol

15
positions, forces
C -0.568 -0.355 -1.397 14.4 -69.5 23.2
C -0.136 0.309 -0.198 13.3 22.6 103.6
C 0.243 1.588 -0.056 6.6 -24.2 -56.8
O 0.510 2.437 -1.108 -6.4 8.0 1.1
C -0.223 -0.484 1.206 -32.1 47.7 -46.7
N 0.591 -1.633 1.140 -71.0 -32.5 -15.9
H 0.132 -1.198 -1.598 -11.8 10.1 -1.7
H -0.584 0.260 -2.217 -7.6 31.8 -47.6
H -1.532 -0.816 -1.191 -5.1 0.9 -9.2
H 0.536 2.034 0.839 5.5 11.1 31.0
H 0.313 2.015 -1.949 -0.3 -1.1 5.6
H -1.267 -0.780 1.227 -5.4 -5.0 10.4
H -0.044 0.221 2.055 0.1 -8.9 -14.3
H 1.478 -1.354 1.138 106.1 24.3 -2.4
H 0.462 -2.256 1.893 -6.4 -15.3 19.7

**CS[C@@H](O)/C=C\c1ccc(N)cc1**

Energy above the relaxed shape: 99.0 kcal/mol

26
positions, forces
C 0.513 3.667 -1.728 51.8 -96.6 125.7
S 0.534 2.087 -2.442 -36.5 -45.1 -8.0
C -1.136 1.390 -1.651 252.6 -161.9 110.3
O -2.142 1.998 -1.921 -181.5 120.9 -55.0
C -1.106 -0.109 -2.061 -40.5 45.9 -38.1
C -0.935 -1.235 -1.416 55.5 15.5 84.1
C -0.246 -1.390 -0.022 -67.5 29.8 -156.0
C -0.634 -2.395 0.711 15.2 -62.7 94.9
C 0.003 -2.530 1.919 14.0 6.5 51.7
C 1.030 -1.537 2.398 -71.5 -148.1 21.8
N 1.626 -1.956 3.624 44.9 108.2 6.4
C 1.449 -0.627 1.511 -29.4 -41.4 43.1
C 0.743 -0.637 0.361 94.4 161.5 -58.9
H -0.376 4.069 -1.703 -101.0 60.1 -10.1
H 1.295 4.129 -2.101 73.0 69.5 -50.8
H 0.845 3.533 -0.595 -18.4 7.4 -43.7
H -0.911 1.324 -0.496 -10.9 17.5 -44.6
H -2.192 2.108 -2.871 -10.5 3.3 -9.1
H -1.622 -0.230 -3.012 2.4 1.5 -6.5
H -1.217 -2.130 -1.858 -10.4 -35.4 -18.4
H -1.265 -3.157 0.409 -34.2 -24.8 -15.0
H -0.331 -3.384 2.579 17.8 26.1 -13.1
H 2.007 -1.008 4.054 -14.7 -64.0 -16.1
H 0.994 -2.317 4.301 -17.5 -6.9 4.9
H 2.112 0.024 1.921 49.7 52.8 -3.6
H 1.133 0.261 -0.259 -26.8 -39.4 3.7

**CC[C@@H]1CC[C@@H](C(C)C)C1=O**

Energy above the relaxed shape: 3.6 kcal/mol

29
positions, forces
C 2.553 -2.826 1.155 12.7 24.1 45.6
C 2.252 -1.786 0.086 0.9 1.4 2.7
C 1.101 -0.871 0.467 0.2 0.6 -0.6
C -0.275 -1.520 0.629 0.2 -0.2 -0.3
C -1.258 -0.365 0.411 -0.8 0.1 -0.3
C -0.646 0.417 -0.754 0.2 -0.2 -0.2
C -1.055 1.874 -0.956 -0.2 0.2 -0.2
C -0.716 2.747 0.248 0.0 0.2 0.0
C -2.535 1.981 -1.301 0.3 0.6 0.3
C 0.854 0.231 -0.557 0.1 -0.3 0.1
O 1.715 0.856 -1.129 -0.1 -0.1 0.1
H 1.696 -3.477 1.327 -0.1 0.8 2.2
H 2.827 -2.301 2.197 -13.8 -26.6 -52.1
H 3.394 -3.455 0.866 0.7 1.1 2.0
H 3.132 -1.172 -0.107 -0.4 -0.3 -0.1
H 2.006 -2.283 -0.856 0.0 -0.6 0.2
H 1.353 -0.347 1.399 0.1 -0.2 0.0
H -0.411 -2.274 -0.151 -0.1 0.1 0.2
H -0.406 -2.011 1.591 0.0 -0.1 0.2
H -1.292 0.260 1.306 0.1 0.1 0.4
H -2.272 -0.705 0.208 0.4 0.0 0.0
H -0.872 -0.131 -1.679 0.0 0.1 0.0
H -0.469 2.238 -1.803 -0.1 -0.1 0.1
H 0.340 2.677 0.508 -0.1 -0.1 0.1
H -0.934 3.792 0.026 0.0 0.0 0.0
H -1.309 2.470 1.121 0.1 -0.1 0.0
H -2.811 3.016 -1.503 0.0 -0.2 0.0
H -2.783 1.387 -2.181 0.1 -0.3 -0.2
H -3.152 1.630 -0.472 -0.2 -0.1 0.1

**N[C@@](O)(CCCl)C(F)F**

Energy above the relaxed shape: 33.1 kcal/mol

17
positions, forces
N -0.300 0.568 -1.496 -59.2 117.4 122.4
C -0.412 0.176 -0.079 30.9 73.7 -22.1
O -1.165 -0.893 0.198 -130.0 -29.0 -24.1
C 0.949 -0.143 0.492 20.1 45.2 12.9
C 1.459 -1.478 0.121 -22.6 20.9 -36.4
Cl 2.032 -1.518 -1.567 2.5 -7.3 -3.1
C -0.968 1.454 0.596 -80.6 -80.8 39.9
F -2.269 1.679 0.120 24.1 -8.7 3.0
F -1.129 1.289 1.976 5.4 -4.8 -28.4
H -1.200 0.653 -1.858 -40.4 8.9 -18.4
H 0.124 -0.081 -1.929 92.4 -132.7 -95.5
H -2.172 -0.706 -0.157 86.5 -15.9 33.0
H 0.810 -0.137 1.584 4.9 -0.5 -5.3
H 1.735 0.642 0.228 -28.6 -19.9 7.7
H 0.727 -2.211 0.269 -21.7 -25.4 -2.5
H 2.255 -1.668 0.713 61.2 -19.5 37.1
H -0.469 2.305 0.496 55.0 78.2 -20.4

**CC(=O)Nc1cc(C=O)[nH]n1**

Energy above the relaxed shape: 100.1 kcal/mol

18
positions, forces
C 1.429 2.329 2.270 -40.6 -5.7 78.4
C 0.906 1.679 1.125 -73.5 -79.0 -190.1
O 0.840 2.071 -0.094 20.4 -10.4 120.1
N 0.220 0.222 1.267 186.5 247.0 321.8
C -0.216 -0.391 0.353 -109.9 -183.7 -321.5
C -0.287 -0.118 -1.121 -85.6 -157.4 101.4
C -0.972 -1.346 -1.592 46.0 59.6 -37.2
C -1.258 -1.737 -2.942 -34.4 -26.5 -16.8
O -1.805 -2.785 -3.299 12.7 4.6 22.5
N -1.067 -2.196 -0.572 -33.7 -19.4 -102.7
N -0.641 -1.669 0.445 43.1 25.6 205.4
H 0.709 3.089 2.642 19.4 2.4 -15.2
H 1.450 1.659 3.126 -8.7 -13.7 2.3
H 2.436 2.576 2.269 38.1 30.0 -20.9
H 0.518 -0.091 2.274 -33.0 -4.9 -69.4
H 0.123 0.618 -1.597 39.0 93.3 -66.6
H -1.101 -1.043 -3.734 15.6 26.6 -10.1
H -1.337 -3.175 -0.603 -1.3 11.6 -1.4

**C#Cc1ccc(CC(=O)O)cc1**

Energy above the relaxed shape: 86.0 kcal/mol

20
positions, forces
C 4.089 -1.916 -1.165 68.2 -52.1 -18.6
C 2.921 -1.651 -1.019 -36.3 42.8 12.6
C 1.653 -0.976 -0.674 -0.7 3.6 -32.5
C 0.889 -1.477 0.373 32.5 -65.7 -12.2
C -0.351 -0.929 0.581 15.0 -200.2 152.9
C -0.794 -0.006 -0.097 -162.0 245.8 -117.3
C -2.190 0.698 0.147 -15.7 10.6 19.1
C -2.045 1.894 1.184 -3.3 80.3 -125.9
O -2.018 3.099 0.707 -2.0 -106.8 56.9
O -1.893 1.613 2.444 -41.3 -253.8 -117.5
C -0.129 0.716 -1.085 76.4 0.8 -53.5
C 1.080 0.150 -1.479 64.3 3.1 26.9
H 5.084 -2.482 -1.374 -57.1 37.8 12.6
H 1.082 -2.530 0.837 4.7 54.4 -15.5
H -1.047 -1.535 1.285 27.4 33.0 -22.4
H -2.788 1.105 -0.750 41.3 -9.0 25.3
H -2.880 -0.039 0.523 -4.4 -8.5 16.4
H -1.770 2.328 2.824 44.2 251.2 142.6
H -0.314 1.690 -1.652 -19.3 -36.5 32.2
H 1.808 0.736 -2.153 -32.0 -30.8 18.0